Bond dissociation enthalpy by substituent, computed (isolated molecules, 298.15 K, ±2 kJ/mol):

{"substituent": "H", "molecule": "CC(=O)CC(=O)C(C)=O", "product": "[CH2]C(C)=O + CC(=O)[C]=O", "bond_dissociation_enthalpy_kj_per_mol": 327}
{"substituent": "chloro", "molecule": "CC(=O)CC(=O)C(=O)CCl", "product": "[CH2]C(C)=O + O=[C]C(=O)CCl", "bond_dissociation_enthalpy_kj_per_mol": 321}
{"substituent": "mercapto", "molecule": "CC(=O)CC(=O)C(=O)CS", "product": "[CH2]C(C)=O + O=[C]C(=O)CS", "bond_dissociation_enthalpy_kj_per_mol": 331}
{"substituent": "amino", "molecule": "CC(=O)CC(=O)C(=O)CN", "product": "[CH2]C(C)=O + NCC(=O)[C]=O", "bond_dissociation_enthalpy_kj_per_mol": 326}
{"substituent": "chloromethyl", "molecule": "CC(=O)CC(=O)C(=O)CCCl", "product": "[CH2]C(C)=O + O=[C]C(=O)CCCl", "bond_dissociation_enthalpy_kj_per_mol": 330}